Proton affinities (calculated, isolated molecules, 298.15 K, ±0.4 kcal/mol)

CC(C)NC(=O)O

{"ion_formed": "CC(C)NC(O)=[OH+]", "atom": "O", "proton_affinity_kcal_per_mol": 203.7}

Nc1c(Br)noc1O

{"ion_formed": "Nc1c(Br)[nH+]oc1O", "atom": "N", "proton_affinity_kcal_per_mol": 206.0}
{"ion_formed": "[NH3+]c1c(Br)noc1O", "atom": "N", "proton_affinity_kcal_per_mol": 199.7}

CC(=O)C(O)[SiH3]

{"ion_formed": "CC(=[OH+])C(O)[SiH3]", "atom": "O", "proton_affinity_kcal_per_mol": 202.0}